Reaction enthalpies from bond strengths, calculated (isolated molecules, 298.15 K, bond dissociation enthalpies in kJ/mol, ±2 kJ/mol)

CC=CCOC + bromine, BrBr -> COCC=C(C)Br + hydrogen bromide, Br: ΔH -51.7 kJ/mol
  broken: C-H in CC=CCOC 452.7, Br-Br in bromine, BrBr 192.5
  formed: C-Br in COCC=C(C)Br 332.2, H-Br in hydrogen bromide, Br 364.7

CC#CC1CCC1CN + water, O -> NCC1CCC1O + propyne, C#CC: ΔH 50.4 kJ/mol
  broken: C-C in CC#CC1CCC1CN 528.1, O-H in water, O 496.4
  formed: C-O in NCC1CCC1O 416.0, C-H in propyne, C#CC 558.1